**Bond dissociation enthalpies, computed (gas phase, 298.15 K, ±0.5 kcal/mol)**

O=C1C=C(Br)C(=O)O1

bond: radicals formed; bond dissociation enthalpy (kcal/mol)
- C-H: O=C1[C]=C(Br)C(=O)O1 + [H]; 120.4
- C-Br: O=C1[C]=CC(=O)O1 + [Br]; 85.2

CN=CCP(C)C

- C-H: [CH2]P(C)CC=NC + [H]; 96.9
- C-H: CN=[C]CP(C)C + [H]; 96.6
- C-H: [CH2]N=CCP(C)C + [H]; 88.7
- C-H: CN=C[CH]P(C)C + [H]; 87.4
- C-C: [CH]=NC + [CH2]P(C)C; 85.7
- C-N: [CH3] + CP(C)CC=[N]; 74.4
- C-P: CN=CC[P]C + [CH3]; 74.2
- C-P: [CH2]C=NC + C[P]C; 62.8

C1CSC2CNCC2C1

- C-H: [CH]1CCSC2CNCC12 + [H]; 98.4
- C-H: [CH]1CSC2CNCC2C1 + [H]; 98.3
- C-H: [CH]1CCC2CNCC2S1 + [H]; 92.9
- C-H: C1CSC2CNC[C]2C1 + [H]; 92.9
- N-H: C1CSC2C[N]CC2C1 + [H]; 91.5
- C-H: [CH]1NCC2SCCCC12 + [H]; 91.2
- C-H: C1CS[C]2CNCC2C1 + [H]; 90.0
- C-H: [CH]1NCC2CCCSC12 + [H]; 89.0

OC1CCCC2CCC12

- O-H: [O]C1CCCC2CCC12 + [H]; 105.1
- C-H: OC1CCCC2[CH]CC12 + [H]; 101.8
- C-H: OC1CCCC2C[CH]C12 + [H]; 100.9
- C-H: OC1[CH]CCC2CCC12 + [H]; 99.7
- C-H: OC1C[CH]CC2CCC12 + [H]; 99.1
- C-H: OC1CCCC2CC[C]12 + [H]; 98.4
- C-H: OC1CCC[C]2CCC21 + [H]; 97.9
- C-H: OC1CC[CH]C2CCC12 + [H]; 96.8
- C-O: [OH] + [CH]1CCCC2CCC12; 93.5
- C-H: O[C]1CCCC2CCC12 + [H]; 92.2